Calculated bond dissociation enthalpies (gas phase, 298.15 K, some bonds left out, machine-learned potential, ±2 kJ/mol)

C#Cc1cc(OC(C)=O)oc1C#C:

bond: radicals formed | bond dissociation enthalpy (kJ/mol)
- C-C: C#Cc1[c]oc(OC(C)=O)c1 + [C]#C | 621
- C-C: [C]#C + C#Cc1[c]cc(OC(C)=O)o1 | 615
- C-H: [C]#Cc1cc(OC(C)=O)oc1C#C + hydrogen atom, [H] | 539
- C-H: [C]#Cc1oc(OC(C)=O)cc1C#C + hydrogen atom, [H] | 513
- C-H: C#Cc1[c]c(OC(C)=O)oc1C#C + hydrogen atom, [H] | 511
- C-O: C#Cc1c[c]oc1C#C + CC([O])=O | 445
- C-H: C#Cc1cc(OC([CH2])=O)oc1C#C + hydrogen atom, [H] | 410
- C-C: C#Cc1cc(O[C]=O)oc1C#C + methyl radical, [CH3] | 403
- C-O: C#Cc1cc([O])oc1C#C + acetyl radical, C[C]=O | 228

C#Cc1cc(OC)c(C=O)o1:

- C-C: [C]#C + COc1c[c]oc1C=O | 607
- C-H: [C]#Cc1cc(OC)c(C=O)o1 + hydrogen atom, [H] | 527
- C-H: C#Cc1[c]c(OC)c(C=O)o1 + hydrogen atom, [H] | 505
- C-C: C#Cc1cc(OC)[c]o1 + formyl radical, [CH]=O | 446
- C-O: C#Cc1c[c]c(C=O)o1 + methoxy radical, C[O] | 444
- C-H: C#Cc1cc(O[CH2])c(C=O)o1 + hydrogen atom, [H] | 412
- C-H: C#Cc1cc(OC)c([C]=O)o1 + hydrogen atom, [H] | 379
- C-O: C#Cc1cc([O])c(C=O)o1 + methyl radical, [CH3] | 256

C#Cc1cc([N+](=O)[O-])oc1S:

- C-C: [C]#C + O=[N+]([O-])c1c[c]c(S)o1 | 617
- C-H: [C]#Cc1cc([N+](=O)[O-])oc1S + hydrogen atom, [H] | 535
- C-H: C#Cc1[c]c([N+](=O)[O-])oc1S + hydrogen atom, [H] | 514
- C-S: C#Cc1[c]oc([N+](=O)[O-])c1 + sulfanyl radical, [SH] | 406
- S-H: C#Cc1cc([N+](=O)[O-])oc1[S] + hydrogen atom, [H] | 313

C#Cc1oc(-c2ccccc2)cc1NC(C)=O:

- C-C: [C]#C + CC(=O)Nc1[c]oc(-c2ccccc2)c1 | 628
- C-C: C#Cc1o[c]cc1NC(C)=O + phenyl radical, [c]1ccccc1 | 537
- C-H: C#Cc1oc(-c2ccccc2)[c]c1NC(C)=O + hydrogen atom, [H] | 504
- C-N: C#Cc1[c]cc(-c2ccccc2)o1 + CC([NH])=O | 493
- C-H: [C]#Cc1oc(-c2ccccc2)cc1NC(C)=O + hydrogen atom, [H] | 477
- C-H: C#Cc1oc(-c2[c]cccc2)cc1NC(C)=O + hydrogen atom, [H] | 476
- C-H: C#Cc1oc(-c2cc[c]cc2)cc1NC(C)=O + hydrogen atom, [H] | 473
- C-H: C#Cc1oc(-c2c[c]ccc2)cc1NC(C)=O + hydrogen atom, [H] | 472
- C-H: C#Cc1oc(-c2ccccc2)cc1NC([CH2])=O + hydrogen atom, [H] | 409
- N-H: C#Cc1oc(-c2ccccc2)cc1[N]C(C)=O + hydrogen atom, [H] | 389
- C-C: C#Cc1oc(-c2ccccc2)cc1N[C]=O + methyl radical, [CH3] | 374
- C-N: C#Cc1oc(-c2ccccc2)cc1[NH] + acetyl radical, C[C]=O | 336